Bond dissociation enthalpy by substituent (computed, isolated molecules, 298.15 K, machine-learned potential, ±0.5 kcal/mol)

{"substituent": "acetoxy", "molecule": "CC(=O)OCNC(=O)c1cccc(C(=O)O)c1", "product": "CC(=O)OCNC(=O)c1cc[c]c(C(=O)O)c1 + [H]", "bond_dissociation_enthalpy_kcal_per_mol": 114.2}
{"substituent": "cyano", "molecule": "N#CCNC(=O)c1cccc(C(=O)O)c1", "product": "N#CCNC(=O)c1cc[c]c(C(=O)O)c1 + [H]", "bond_dissociation_enthalpy_kcal_per_mol": 114.2}
{"substituent": "bromo", "molecule": "O=C(O)c1cccc(C(=O)NCBr)c1", "product": "O=C(O)c1[c]ccc(C(=O)NCBr)c1 + [H]", "bond_dissociation_enthalpy_kcal_per_mol": 114.2}
{"substituent": "ethynyl", "molecule": "C#CCNC(=O)c1cccc(C(=O)O)c1", "product": "C#CCNC(=O)c1cc[c]c(C(=O)O)c1 + [H]", "bond_dissociation_enthalpy_kcal_per_mol": 114.1}
{"substituent": "trifluoromethyl", "molecule": "O=C(O)c1cccc(C(=O)NCC(F)(F)F)c1", "product": "O=C(O)c1[c]ccc(C(=O)NCC(F)(F)F)c1 + [H]", "bond_dissociation_enthalpy_kcal_per_mol": 114.2}
{"substituent": "acetyl", "molecule": "CC(=O)CNC(=O)c1cccc(C(=O)O)c1", "product": "CC(=O)CNC(=O)c1cc[c]c(C(=O)O)c1 + [H]", "bond_dissociation_enthalpy_kcal_per_mol": 114.1}
{"substituent": "dimethylamino", "molecule": "CN(C)CNC(=O)c1cccc(C(=O)O)c1", "product": "CN(C)CNC(=O)c1cc[c]c(C(=O)O)c1 + [H]", "bond_dissociation_enthalpy_kcal_per_mol": 114.1}
{"substituent": "nitro", "molecule": "O=C(O)c1cccc(C(=O)NC[N+](=O)[O-])c1", "product": "O=C(O)c1[c]ccc(C(=O)NC[N+](=O)[O-])c1 + [H]", "bond_dissociation_enthalpy_kcal_per_mol": 114.3}
{"substituent": "H", "molecule": "CNC(=O)c1cccc(C(=O)O)c1", "product": "CNC(=O)c1cc[c]c(C(=O)O)c1 + [H]", "bond_dissociation_enthalpy_kcal_per_mol": 114.1}
{"substituent": "carboxy", "molecule": "O=C(O)CNC(=O)c1cccc(C(=O)O)c1", "product": "O=C(O)CNC(=O)c1cc[c]c(C(=O)O)c1 + [H]", "bond_dissociation_enthalpy_kcal_per_mol": 113.7}
{"substituent": "tert-butyl", "molecule": "CC(C)(C)CNC(=O)c1cccc(C(=O)O)c1", "product": "CC(C)(C)CNC(=O)c1cc[c]c(C(=O)O)c1 + [H]", "bond_dissociation_enthalpy_kcal_per_mol": 114.1}
{"substituent": "methoxycarbonyl", "molecule": "COC(=O)CNC(=O)c1cccc(C(=O)O)c1", "product": "COC(=O)CNC(=O)c1cc[c]c(C(=O)O)c1 + [H]", "bond_dissociation_enthalpy_kcal_per_mol": 114.1}

{"substituent": "acetyl", "molecule": "C#CCC(=C=O)CC(C)=O", "product": "C#CCC(=C=O)[CH]C(C)=O + [H]", "bond_dissociation_enthalpy_kcal_per_mol": 82.5}
{"substituent": "tert-butyl", "molecule": "C#CCC(=C=O)CC(C)(C)C", "product": "C#CCC(=C=O)[CH]C(C)(C)C + [H]", "bond_dissociation_enthalpy_kcal_per_mol": 89.9}
{"substituent": "4-pyridyl", "molecule": "C#CCC(=C=O)Cc1ccncc1", "product": "C#CCC(=C=O)[CH]c1ccncc1 + [H]", "bond_dissociation_enthalpy_kcal_per_mol": 82.1}
{"substituent": "amino", "molecule": "C#CCC(=C=O)CN", "product": "C#CCC(=C=O)[CH]N + [H]", "bond_dissociation_enthalpy_kcal_per_mol": 76.3}
{"substituent": "carbamoyl", "molecule": "C#CCC(=C=O)CC(N)=O", "product": "C#CCC(=C=O)[CH]C(N)=O + [H]", "bond_dissociation_enthalpy_kcal_per_mol": 84.9}
{"substituent": "H", "molecule": "C#CCC(C)=C=O", "product": "C#CCC([CH2])=C=O + [H]", "bond_dissociation_enthalpy_kcal_per_mol": 90.9}
{"substituent": "4-cyanophenyl", "molecule": "C#CCC(=C=O)Cc1ccc(C#N)cc1", "product": "C#CCC(=C=O)[CH]c1ccc(C#N)cc1 + [H]", "bond_dissociation_enthalpy_kcal_per_mol": 83.2}

{"substituent": "bromo", "molecule": "C=CCNCBr", "product": "[CH2]C=C + [NH]CBr", "bond_dissociation_enthalpy_kcal_per_mol": 73.6}
{"substituent": "mercapto", "molecule": "C=CCNCS", "product": "[CH2]C=C + [NH]CS", "bond_dissociation_enthalpy_kcal_per_mol": 69.4}
{"substituent": "carboxy", "molecule": "C=CCNCC(=O)O", "product": "[CH2]C=C + [NH]CC(=O)O", "bond_dissociation_enthalpy_kcal_per_mol": 68.0}
{"substituent": "ethynyl", "molecule": "C#CCNCC=C", "product": "C#CC[NH] + [CH2]C=C", "bond_dissociation_enthalpy_kcal_per_mol": 69.7}
{"substituent": "trifluoromethyl", "molecule": "C=CCNCC(F)(F)F", "product": "[CH2]C=C + [NH]CC(F)(F)F", "bond_dissociation_enthalpy_kcal_per_mol": 69.7}
{"substituent": "ethyl", "molecule": "C=CCNCCC", "product": "[CH2]C=C + CCC[NH]", "bond_dissociation_enthalpy_kcal_per_mol": 67.5}
{"substituent": "chloro", "molecule": "C=CCNCCl", "product": "[CH2]C=C + [NH]CCl", "bond_dissociation_enthalpy_kcal_per_mol": 72.6}
{"substituent": "acetyl", "molecule": "C=CCNCC(C)=O", "product": "[CH2]C=C + CC(=O)C[NH]", "bond_dissociation_enthalpy_kcal_per_mol": 68.3}
{"substituent": "methylsulfonyl", "molecule": "C=CCNCS(C)(=O)=O", "product": "[CH2]C=C + CS(=O)(=O)C[NH]", "bond_dissociation_enthalpy_kcal_per_mol": 69.8}
{"substituent": "hydroxymethyl", "molecule": "C=CCNCCO", "product": "[CH2]C=C + [NH]CCO", "bond_dissociation_enthalpy_kcal_per_mol": 68.2}
{"substituent": "carbamoyl", "molecule": "C=CCNCC(N)=O", "product": "[CH2]C=C + [NH]CC(N)=O", "bond_dissociation_enthalpy_kcal_per_mol": 67.8}
{"substituent": "cyclopropyl", "molecule": "C=CCNCC1CC1", "product": "[CH2]C=C + [NH]CC1CC1", "bond_dissociation_enthalpy_kcal_per_mol": 68.1}